Geometry and vibrations, calculated (isolated molecules, Å, at the energy minimum):

C[C@H](C[Si](C)(C)C)OC(=O)C[S@](C)=O, C9H20O3SSi:

Vibrational wavenumbers, cm⁻¹: 29, 54, 60, 63, 75, 98, 130, 143, 147, 165, 172, 175, 197, 200, 214, 225, 235, 242, 246, 270, 319, 337, 399, 405, 438, 489, 576, 616, 674, 683, 685, 697, 706, 709, 719, 778, 794, 805, 847, 870, 876, 881, 899, 944, 961, 983, 998, 1023, 1092, 1106, 1150, 1156, 1226, 1236, 1247, 1286, 1289, 1296, 1322, 1340, 1377, 1389, 1411, 1448, 1449, 1455, 1459, 1460, 1462, 1467, 1470, 1474, 1478, 1494, 1509, 1772, 3013, 3021, 3022, 3026, 3044, 3048, 3059, 3084, 3086, 3101, 3102, 3104, 3107, 3114, 3125, 3129, 3139, 3152, 3159, 3171
Zero-point energy: 176.4 kcal/mol
Entropy at 298.15 K (vibrations below 60 cm^-1 counted as 60): 597.6 J/(mol K)
Rotational constants (GHz): 0.758, 0.362, 0.285

34
C9H20O3SSi
C -1.2749 0.0548 2.8948
C -0.4273 -0.1298 1.6531
C 0.9629 0.4589 1.7788
Si 2.0943 0.3303 0.2689
C 1.7302 1.6725 -0.9725
C 1.8882 -1.3518 -0.5101
C 3.8424 0.5348 0.9068
O -1.0680 0.5604 0.5387
C -2.0903 -0.0692 -0.0352
O -2.5219 -1.1464 0.2984
C -2.6392 0.7291 -1.1887
S -2.0772 0.0417 -2.7819
C -2.9918 -1.4990 -2.7312
O -0.6465 -0.3048 -2.6124
H -2.2645 -0.3767 2.7628
H -0.7929 -0.4369 3.7385
H -1.3693 1.1158 3.1244
H -0.3798 -1.1852 1.3854
H 0.8827 1.5057 2.0896
H 1.4602 -0.0642 2.6021
H 1.7153 2.6576 -0.5029
H 2.4962 1.6844 -1.7503
H 0.7707 1.4944 -1.4566
H 0.9040 -1.4461 -0.9715
H 2.0163 -2.1527 0.2209
H 2.6295 -1.4999 -1.2975
H 4.1117 -0.2716 1.5911
H 3.9618 1.4791 1.4413
H 4.5602 0.5275 0.0850
H -2.2717 1.7515 -1.1662
H -3.7273 0.7097 -1.1845
H -4.0587 -1.2824 -2.7600
H -2.6964 -2.0407 -3.6263
H -2.7290 -2.0506 -1.8328

C[C@H](C[Si](C)(C)C)OC(=O)C[S@@](C)=O, C9H20O3SSi:

Vibrational wavenumbers, cm⁻¹: 22, 34, 41, 50, 73, 93, 122, 135, 152, 159, 167, 171, 195, 201, 212, 220, 228, 240, 248, 280, 291, 330, 367, 421, 443, 479, 603, 616, 667, 676, 681, 696, 700, 707, 716, 776, 798, 832, 848, 862, 875, 881, 896, 944, 961, 983, 1000, 1023, 1092, 1119, 1130, 1158, 1218, 1234, 1246, 1288, 1289, 1296, 1314, 1337, 1380, 1390, 1414, 1450, 1455, 1457, 1457, 1459, 1460, 1469, 1472, 1474, 1476, 1495, 1507, 1772, 3018, 3024, 3025, 3030, 3044, 3044, 3064, 3085, 3087, 3106, 3107, 3108, 3108, 3110, 3124, 3126, 3136, 3153, 3163, 3165
Zero-point energy: 176.2 kcal/mol
Entropy at 298.15 K (vibrations below 60 cm^-1 counted as 60): 602.0 J/(mol K)
Rotational constants (GHz): 0.713, 0.346, 0.273

34
C9H20O3SSi
C 3.0068 1.2046 0.3843
C 1.5122 0.9678 0.3708
C 0.8751 0.9623 1.7461
Si -0.9584 0.5087 1.8019
C -1.6583 1.2095 3.3871
C -1.1956 -1.3419 1.7954
C -1.8241 1.2772 0.3341
O 1.2512 -0.3463 -0.2049
C 1.2272 -0.4195 -1.5374
O 1.4137 0.5113 -2.2835
C 0.8706 -1.8067 -1.9953
S -0.9114 -1.9144 -2.3865
C -0.8218 -1.0644 -3.9623
O -1.1679 -3.3402 -2.6808
H 3.4125 1.1833 -0.6251
H 3.2162 2.1809 0.8195
H 3.5005 0.4447 0.9890
H 1.0270 1.6985 -0.2758
H 1.4364 0.2906 2.4034
H 0.9895 1.9666 2.1651
H -2.7168 0.9657 3.4891
H -1.5619 2.2958 3.4181
H -1.1407 0.8043 4.2582
H -0.8507 -1.7862 0.8624
H -0.6464 -1.8103 2.6139
H -2.2504 -1.5941 1.9173
H -1.7080 2.3624 0.3240
H -1.4375 0.8885 -0.6096
H -2.8927 1.0582 0.3636
H 1.4264 -2.0813 -2.8890
H 1.0157 -2.5371 -1.2041
H -0.3789 -0.0808 -3.8191
H -0.2204 -1.6739 -4.6345
H -1.8394 -0.9839 -4.3353

CP(C)c1cnc(C/C(=N/O)n2cnnc2O)cn1, C10H13N6O2P:

Vibrational wavenumbers, cm⁻¹: 17, 32, 37, 58, 83, 115, 128, 156, 184, 205, 212, 216, 244, 260, 279, 288, 323, 345, 371, 396, 414, 418, 445, 470, 523, 588, 637, 656, 657, 681, 692, 697, 727, 730, 753, 756, 814, 835, 843, 866, 889, 917, 925, 944, 952, 970, 977, 1013, 1042, 1058, 1110, 1143, 1174, 1208, 1228, 1256, 1265, 1312, 1315, 1328, 1342, 1355, 1367, 1395, 1415, 1422, 1463, 1472, 1475, 1480, 1484, 1497, 1541, 1566, 1616, 1634, 1706, 3034, 3036, 3086, 3128, 3128, 3133, 3133, 3143, 3172, 3193, 3315, 3378, 3838
Zero-point energy: 151.7 kcal/mol
Entropy at 298.15 K (vibrations below 60 cm^-1 counted as 60): 571.2 J/(mol K)
Rotational constants (GHz): 0.651, 0.186, 0.174

32
C10H13N6O2P
C 2.5769 0.8004 -3.9129
P 2.0503 -0.7760 -3.1352
C 0.4563 -1.0140 -4.0132
C 1.3765 -0.0824 -1.5637
C 1.7351 -0.6511 -0.3438
N 1.2745 -0.1899 0.8225
C 0.4412 0.8510 0.7823
C -0.1024 1.3793 2.0824
C -1.4218 0.7577 2.4580
N -2.3855 1.5838 2.6222
O -3.5805 0.9734 3.0001
N -1.5189 -0.6377 2.5706
C -2.5971 -1.4564 2.2829
N -2.2854 -2.7035 2.4366
N -0.9577 -2.7626 2.8511
C -0.5211 -1.5468 2.9145
O 0.6972 -1.1680 3.3045
C 0.0796 1.4189 -0.4415
N 0.5370 0.9649 -1.6022
H 2.8342 0.6032 -4.9532
H 1.7840 1.5459 -3.8673
H 3.4650 1.1806 -3.4105
H -0.0831 -1.8536 -3.5778
H -0.1592 -0.1166 -3.9598
H 0.6675 -1.2501 -5.0557
H 2.4067 -1.4982 -0.3064
H -0.2863 2.4483 2.0054
H 0.6236 1.2076 2.8741
H -4.1548 1.7289 3.1452
H -3.5498 -1.0793 1.9685
H 1.1956 -0.9216 2.4937
H -0.5976 2.2638 -0.4715

O=C(O)CCC(=O)c1ccccc1, C10H10O3:

Vibrational wavenumbers, cm⁻¹: 28, 38, 49, 90, 151, 159, 254, 305, 322, 407, 418, 455, 494, 528, 563, 622, 626, 662, 674, 702, 760, 767, 835, 865, 943, 968, 985, 999, 1009, 1017, 1019, 1050, 1083, 1105, 1164, 1175, 1197, 1215, 1241, 1278, 1326, 1333, 1351, 1398, 1437, 1455, 1463, 1484, 1530, 1630, 1649, 1744, 1818, 3051, 3068, 3102, 3133, 3184, 3194, 3202, 3210, 3214, 3773
Zero-point energy: 114.3 kcal/mol
Entropy at 298.15 K (vibrations below 60 cm^-1 counted as 60): 450.9 J/(mol K)
Rotational constants (GHz): 2.281, 0.376, 0.356

23
C10H10O3
O -2.9444 -0.7655 1.1711
C -2.4748 -1.8694 1.2624
O -3.2178 -2.9874 1.1613
C -1.0311 -2.1811 1.5432
C -0.1459 -0.9842 1.2671
C -0.0899 -0.6682 -0.2142
O -0.6315 -1.3971 -1.0208
C 0.6552 0.5457 -0.6587
C 0.6783 0.8458 -2.0223
C 1.3620 1.9614 -2.4805
C 2.0325 2.7862 -1.5801
C 2.0139 2.4937 -0.2216
C 1.3255 1.3769 0.2393
H -4.1234 -2.6945 1.0003
H -0.9639 -2.4754 2.5918
H -0.7421 -3.0403 0.9430
H 0.8709 -1.1709 1.6191
H -0.5152 -0.1080 1.8008
H 0.1527 0.1914 -2.7024
H 1.3752 2.1904 -3.5364
H 2.5670 3.6549 -1.9376
H 2.5318 3.1345 0.4774
H 1.3148 1.1608 1.2978

C#C[C@]1(NS(=O)(=O)[C@H]2CC[C@H]3CCS[C@@H]3C2)CCNC1, C14H22N2O2S2:

Vibrational wavenumbers, cm⁻¹: 22, 28, 48, 74, 79, 93, 117, 135, 143, 144, 178, 216, 226, 254, 274, 295, 307, 328, 342, 372, 392, 416, 448, 479, 484, 501, 508, 514, 540, 558, 627, 637, 667, 679, 692, 698, 719, 774, 780, 799, 835, 837, 856, 881, 902, 913, 919, 954, 971, 975, 980, 997, 1008, 1041, 1063, 1072, 1084, 1098, 1110, 1114, 1144, 1144, 1160, 1164, 1173, 1182, 1201, 1226, 1240, 1241, 1261, 1276, 1282, 1294, 1308, 1318, 1320, 1335, 1340, 1343, 1365, 1366, 1371, 1383, 1388, 1405, 1407, 1435, 1470, 1487, 1490, 1493, 1495, 1501, 1507, 1512, 1534, 2175, 2984, 3034, 3037, 3039, 3042, 3046, 3049, 3069, 3072, 3078, 3083, 3088, 3088, 3094, 3098, 3107, 3128, 3135, 3165, 3459, 3555, 3582
Zero-point energy: 223.0 kcal/mol
Entropy at 298.15 K (vibrations below 60 cm^-1 counted as 60): 598.6 J/(mol K)
Rotational constants (GHz): 0.612, 0.163, 0.155

42
C14H22N2O2S2
C -2.6419 2.8775 -0.8020
C -2.5052 1.7616 -1.2361
C -2.3955 0.4154 -1.7927
N -1.2017 -0.2675 -1.2687
S -0.9535 -0.5970 0.3213
O -0.2134 -1.8248 0.3338
O -2.1856 -0.4895 1.0400
C 0.0798 0.7583 0.8612
C 0.2251 0.7317 2.3894
C 1.2674 -0.2683 2.8941
C 2.5902 -0.0100 2.1919
C 3.7655 -0.9031 2.5482
C 4.8896 -0.5293 1.5785
S 4.0892 -0.0412 0.0013
C 2.4122 -0.1861 0.6920
C 1.4254 0.8184 0.1252
C -2.2684 0.4148 -3.3238
C -2.7649 -0.9881 -3.7334
N -3.5613 -1.5004 -2.6016
C -3.6877 -0.4173 -1.6356
H -2.7626 3.8587 -0.4140
H -0.8725 -1.0386 -1.8314
H -0.5248 1.6217 0.5757
H 0.5367 1.7365 2.6866
H -0.7489 0.5524 2.8424
H 0.9401 -1.2920 2.6999
H 1.3752 -0.1571 3.9744
H 2.8850 1.0326 2.3719
H 4.0874 -0.7796 3.5828
H 3.4789 -1.9472 2.4055
H 5.4602 0.3198 1.9494
H 5.5715 -1.3552 1.3947
H 2.0478 -1.1952 0.5029
H 1.8299 1.8247 0.2608
H 1.2719 0.6759 -0.9447
H -2.9284 1.1850 -3.7172
H -1.2528 0.6371 -3.6448
H -1.9387 -1.6655 -3.9529
H -3.3753 -0.9240 -4.6330
H -3.0897 -2.2812 -2.1692
H -3.8252 -0.7892 -0.6262
H -4.5312 0.2251 -1.8967

C#C[C@]1(NS(=O)(=O)[C@@H]2CC[C@H]3CCS[C@H]3C2)CCNC1, C14H22N2O2S2:

Vibrational wavenumbers, cm⁻¹: 19, 34, 44, 78, 97, 106, 122, 136, 146, 169, 177, 196, 214, 257, 274, 288, 310, 316, 334, 358, 373, 439, 452, 466, 500, 504, 508, 544, 577, 609, 622, 637, 649, 670, 674, 689, 710, 753, 769, 788, 833, 852, 860, 889, 910, 916, 920, 940, 947, 985, 995, 1016, 1020, 1030, 1053, 1067, 1082, 1088, 1091, 1119, 1135, 1142, 1154, 1166, 1177, 1184, 1201, 1232, 1242, 1249, 1260, 1266, 1274, 1277, 1296, 1322, 1323, 1326, 1345, 1350, 1355, 1359, 1374, 1382, 1385, 1401, 1412, 1426, 1451, 1488, 1490, 1491, 1494, 1508, 1509, 1512, 1536, 2177, 3026, 3037, 3038, 3041, 3046, 3048, 3053, 3058, 3070, 3071, 3082, 3085, 3094, 3095, 3100, 3109, 3118, 3127, 3167, 3460, 3568, 3574
Zero-point energy: 223.0 kcal/mol
Entropy at 298.15 K (vibrations below 60 cm^-1 counted as 60): 594.4 J/(mol K)
Rotational constants (GHz): 0.605, 0.183, 0.160

42
C14H22N2O2S2
C 0.7647 2.6776 0.5693
C 0.5430 2.3544 -0.5703
C 0.2313 1.9862 -1.9490
N -0.3149 0.6208 -1.9947
S 0.5138 -0.7425 -1.6105
O 1.9186 -0.5663 -1.8188
O -0.1918 -1.7874 -2.2915
C 0.2748 -0.9282 0.1425
C 0.9554 -2.2234 0.5821
C 0.8406 -2.3614 2.0953
C -0.6112 -2.3646 2.5697
C -0.7126 -2.2165 4.0846
C -0.3357 -0.7727 4.4257
S -0.9156 0.2532 3.0315
C -1.4049 -1.1850 2.0054
C -1.1994 -0.9296 0.5154
C 1.3809 2.2298 -2.9399
C 0.6685 2.2715 -4.2952
N -0.7026 2.7526 -4.0126
C -0.8398 2.9069 -2.5675
H 0.9535 2.9427 1.5802
H -0.9194 0.4313 -2.7817
H 0.7804 -0.0691 0.5869
H 0.4680 -3.0661 0.0853
H 2.0009 -2.2189 0.2768
H 1.3789 -1.5342 2.5635
H 1.3237 -3.2834 2.4235
H -1.0877 -3.2933 2.2410
H -0.0644 -2.9214 4.6073
H -1.7395 -2.4066 4.3999
H 0.7413 -0.6529 4.5266
H -0.8080 -0.4339 5.3439
H -2.4679 -1.3575 2.1784
H -1.7014 -1.7242 -0.0431
H -1.6635 0.0141 0.2295
H 2.1505 1.4686 -2.8756
H 1.8193 3.2003 -2.7071
H 0.6444 1.2802 -4.7495
H 1.1776 2.9414 -4.9858
H -1.3931 2.1167 -4.3801
H -1.8431 2.6605 -2.2246
H -0.6134 3.9302 -2.2665